Oxime formation with NO by substituent, computed (isolated molecules, 298.15 K, ±0.8 kcal/mol)

substituent: molecule, product, reaction enthalpy (kcal/mol)
2-thienyl: O=CC(Cc1ccccc1)c1cccs1, ON=CC(Cc1ccccc1)c1cccs1 + O, -12.5
methoxymethyl: COCC(C=O)Cc1ccccc1, COCC(C=NO)Cc1ccccc1 + O, -12.5
vinyl: C=CC(C=O)Cc1ccccc1, C=CC(C=NO)Cc1ccccc1 + O, -12.5
cyanomethyl: N#CCC(C=O)Cc1ccccc1, N#CCC(C=NO)Cc1ccccc1 + O, -13.2
H: O=CCCc1ccccc1, ON=CCCc1ccccc1 + O, -12.5
tert-butyl: CC(C)(C)C(C=O)Cc1ccccc1, CC(C)(C)C(C=NO)Cc1ccccc1 + O, -12.7
4-fluorophenyl: O=CC(Cc1ccccc1)c1ccc(F)cc1, ON=CC(Cc1ccccc1)c1ccc(F)cc1 + O, -12.9